**Calculated reaction enthalpies from bond strengths (gas phase, 298.15 K, bond dissociation enthalpies in kJ/mol, from a machine-learned potential, ±2 kJ/mol)**

OCc1cccnc1F + chloromethane, CCl -> Cc1cccnc1F + OCCl: ΔH -18.1 kJ/mol
  broken: C-C in OCc1cccnc1F 425.2, C-Cl in chloromethane, CCl 349.7
  formed: C-C in Cc1cccnc1F 444.9, C-Cl in OCCl 348.1